Geometry (computed, gas phase, Å, at the energy minimum)

19
C7H9FO2
H -2.1919 0.1369 -0.6031
H -0.0550 1.7658 1.6904
C -1.5540 1.1715 -2.3586
H 2.2096 -3.0263 1.3422
C 2.6491 -0.9422 0.9153
C 0.5443 -1.5030 1.3601
H -0.3479 -2.0537 1.6018
H 3.6986 -0.8240 0.7202
H -1.8936 0.4347 -3.0864
O 1.9023 0.1897 0.8509
H -0.6074 -0.3596 -1.2332
C -1.2593 0.5021 -1.0492
F -2.5586 2.1117 -2.2076
C 0.6159 -0.1671 1.1258
C -0.3973 0.9193 1.0989
C 1.8764 -2.0109 1.2254
O -0.6372 1.4351 -0.1969
H -1.3250 0.5364 1.5367
H -0.6690 1.6836 -2.7328

Structure: FCCOCc1ccco1

19
C9H8O2
C -0.4144 -2.8269 -0.6234
C -0.0177 -0.4892 -0.1169
H -0.0290 -3.8000 -0.8919
C 0.4575 -1.7565 -0.4638
C -1.7781 -2.6430 -0.4361
H -1.7878 0.6533 0.3371
H -0.3165 2.2412 0.5488
C -2.2650 -1.3838 -0.0901
C 0.6799 1.8695 0.3628
H 2.1167 4.6237 0.8836
H 1.5204 -1.8979 -0.6085
O 1.3351 4.0603 0.8242
C -1.3949 -0.3168 0.0677
C 0.9467 0.5972 0.0392
C 1.7865 2.8335 0.4820
H 1.9889 0.3444 -0.1232
O 2.9570 2.6010 0.3079
H -3.3255 -1.2373 0.0574
H -2.4599 -3.4726 -0.5568

Structure: O=C(O)/C=C/c1ccccc1

28
C12H11F3O2
H -1.4616 3.3816 -0.8644
C 2.9268 -2.5651 1.5002
C -0.2226 0.3375 -0.0111
H 2.4084 -0.3853 -2.6763
C -2.1947 0.8570 1.2749
H 2.2645 -2.8911 -0.4970
F -3.0859 4.2817 0.8296
H 1.2977 -1.3819 -3.7674
H 2.7613 -2.0574 2.4376
H 4.0944 -3.8349 0.6846
H -2.9141 0.5889 2.0345
C 0.9091 -0.5847 -0.3970
H -1.0523 -0.9511 1.4814
C 1.5046 -0.9701 -2.7904
C -3.4467 2.9957 0.9162
H 0.3739 1.8311 -1.4337
H -0.2265 -1.7489 -1.8773
C 2.1151 -2.3987 0.4583
C -1.1519 -0.0102 0.9630
F -4.4609 2.8227 0.0543
C -2.3036 2.0740 0.6167
C -1.3774 2.4301 -0.3601
C -0.3451 1.5602 -0.6716
O 4.0124 -3.3888 1.5311
C 0.6784 -1.1619 -1.7643
F -3.9437 2.8025 2.1418
H 1.8477 -0.0194 -0.4008
O 0.9927 -1.6135 0.5872

Structure: C=C[C@H](O/C=C/O)c1ccc(C(F)(F)F)cc1